Bonds broken and formed (computed, isolated molecules, 298.15 K, bond dissociation enthalpies in kJ/mol, ±1.9 kJ/mol)

CC(C)Br + hydrogen chloride (Cl) → chloromethane (CCl) + bromoethane (CCBr): ΔH 43.3 kJ/mol
  broken: C-C in CC(C)Br 374.6, Cl-H in hydrogen chloride (Cl) 431.1
  formed: C-Cl in chloromethane (CCl) 349.7, C-H in bromoethane (CCBr) 412.7

CC(C)C(C)Br + hydrogen sulfide (S) → CC(C)C(Br)CS + hydrogen ([H][H]): ΔH 57.8 kJ/mol
  broken: C-H in CC(C)C(C)Br 417.4, S-H in hydrogen sulfide (S) 380.5
  formed: C-S in CC(C)C(Br)CS 304.7, H-H in hydrogen ([H][H]) 435.4

CC(C)CC(Br)c1ccc(N)cc1 + hydrogen ([H][H]) → CCCC(Br)c1ccc(N)cc1 + methane (C): ΔH -45.9 kJ/mol
  broken: C-C in CC(C)CC(Br)c1ccc(N)cc1 368.8, H-H in hydrogen ([H][H]) 435.4
  formed: C-H in CCCC(Br)c1ccc(N)cc1 412.1, C-H in methane (C) 438.0

CCC(Br)C(F)F + chloromethane (CCl) → propane (CCC) + FC(F)C(Cl)Br: ΔH 27.5 kJ/mol
  broken: C-C in CCC(Br)C(F)F 379.0, C-Cl in chloromethane (CCl) 349.7
  formed: C-C in propane (CCC) 372.4, C-Cl in FC(F)C(Cl)Br 328.8

CCC(Br)C1CC1 + hydrogen bromide (Br) → bromocyclopropane (BrC1CC1) + CCCBr: ΔH 40.9 kJ/mol
  broken: C-C in CCC(Br)C1CC1 414.3, Br-H in hydrogen bromide (Br) 364.7
  formed: C-Br in bromocyclopropane (BrC1CC1) 324.3, C-H in CCCBr 413.8